Reaction energies, computed (gas phase, 298.15 K, from a machine-learned potential, ±0.04 eV)

| reaction | ΔH (eV) | ΔG (eV) | log10 K |
| --- | --- | --- | --- |
| c1ccc2c(OC3CCOC3)cccc2c1 + O[N+](=O)[O-] (nitric acid) -> O=[N+]([O-])c1cccc2cccc(OC3CCOC3)c12 + O (water) | -1.078 | -1.013 | 17.1 |
| c1ccc2c(OC3CCOC3)cccc2c1 + ClCl (chlorine) -> ClC1OCCC1Oc1cccc2ccccc12 + Cl (hydrogen chloride) | -1.501 | -1.481 | 25.0 |
| c1ccc2c(OC3CCOC3)cccc2c1 + ClCl (chlorine) -> Clc1cccc2cccc(OC3CCOC3)c12 + Cl (hydrogen chloride) | -1.010 | -0.980 | 16.6 |
| c1ccc2c(OC3CCOC3)cccc2c1 + ClCl (chlorine) -> ClC1(Oc2cccc3ccccc23)CCOC1 + Cl (hydrogen chloride) | -1.289 | -1.247 | 21.1 |
| c1ccc2c(OC3CCOC3)cccc2c1 + ClCl (chlorine) -> Clc1cccc2c(OC3CCOC3)cccc12 + Cl (hydrogen chloride) | -1.265 | -1.234 | 20.9 |
| c1ccc2c(OC3CCOC3)cccc2c1 + O[N+](=O)[O-] (nitric acid) -> O=[N+]([O-])c1ccc2cccc(OC3CCOC3)c2c1 + O (water) | -1.353 | -1.289 | 21.8 |